**Calculated electron affinities of radicals (gas phase, 298.15 K, ±2 kJ/mol)**

radical: anion | electron affinity (kJ/mol)
C=C(C)[CH]C(=O)ON=COC(F)(F)F: C=C(C)[CH-]C(=O)ON=COC(F)(F)F | 206